## Conformers (calculated, gas phase, atoms numbered as in the SMILES, hydrogens last, ±0.004 eV)

### CC(=O)N[C@]1(/N=C(\O)COC(=O)c2ncns2)CCCCSC1

conformer	shape	ΔE (eV)
1	C1-C2-N4-C5 -175°; C2-N4-C5-N6 -81°; N4-C5-N6-C7 75°; N6-C7-O8-H28 -19°; N6-C7-C9-O10 157°; hydrogen bond O8-H···O3 1.58 Å	0.000
2	C1-C2-N4-C5 179°; C2-N4-C5-N6 -168°; N4-C5-N6-C7 178°; N6-C7-O8-H28 -10°; N6-C7-C9-O10 -2°	0.007
3	C1-C2-N4-C5 158°; C2-N4-C5-N6 68°; N4-C5-N6-C7 33°; N6-C7-O8-H28 -7°; N6-C7-C9-O10 -2°	0.061
4	C1-C2-N4-C5 -167°; C2-N4-C5-N6 55°; N4-C5-N6-C7 -180°; N6-C7-O8-H28 -8°; N6-C7-C9-O10 -13°	0.082
5	C1-C2-N4-C5 160°; C2-N4-C5-N6 69°; N4-C5-N6-C7 31°; N6-C7-O8-H28 -8°; N6-C7-C9-O10 -133°	0.087

### C=CCc1nccc(P(C)C)n1

conformer	shape	ΔE (eV)
1	C1-C2-C3-C4 -121°; C2-C3-C4-N5 115°; C7-C8-P9-C10 -136°	0.000
2	C1-C2-C3-C4 -119°; C2-C3-C4-N5 -77°; C7-C8-P9-C10 -162°	0.014
3	C1-C2-C3-C4 119°; C2-C3-C4-N5 69°; C7-C8-P9-C10 -131°	0.014
4	C1-C2-C3-C4 -119°; C2-C3-C4-N5 -76°; C7-C8-P9-C10 -129°	0.014
5	C1-C2-C3-C4 119°; C2-C3-C4-N5 -103°; C7-C8-P9-C10 129°	0.018

### CS(=O)(=O)c1cscc1C=O

conformer	shape	ΔE (eV)
1	C1-S2-C5-C6 -104°; C8-C9-C10-O11 4°	0.000
2	C1-S2-C5-C6 -1°; C8-C9-C10-O11 0°	0.127
3	C1-S2-C5-C6 0°; C8-C9-C10-O11 -180°	0.276

17
CS(=O)(=O)c1cscc1C=O conformer 1, 0.000 eV
C -0.393 -1.433 1.747
S 0.471 0.096 1.558
O 1.777 -0.061 2.123
O -0.397 1.146 2.001
C 0.666 0.239 -0.182
C 1.876 -0.019 -0.762
S 1.802 0.190 -2.453
C 0.155 0.615 -2.403
C -0.344 0.611 -1.126
C -1.751 0.975 -0.840
O -2.544 1.222 -1.722
H -1.344 -1.374 1.225
H 0.224 -2.238 1.358
H -0.555 -1.554 2.816
H 2.786 -0.301 -0.259
H -0.392 0.865 -3.297
H -2.039 1.021 0.218

17
CS(=O)(=O)c1cscc1C=O conformer 2, 0.127 eV
C 2.486 0.667 0.484
S 0.826 0.514 1.057
O 0.323 1.826 1.336
O 0.794 -0.485 2.083
C -0.058 -0.114 -0.329
C 0.481 -0.384 -1.554
S -0.706 -0.976 -2.634
C -1.930 -0.866 -1.459
C -1.461 -0.390 -0.263
C -2.343 -0.206 0.914
O -3.524 -0.462 0.875
H 2.867 -0.310 0.202
H 3.034 1.047 1.344
H 2.529 1.382 -0.332
H 1.500 -0.270 -1.880
H -2.947 -1.149 -1.673
H -1.869 0.176 1.828

17
CS(=O)(=O)c1cscc1C=O conformer 3, 0.276 eV
C -1.458 -0.337 2.148
S -0.688 0.806 1.039
O 0.329 1.489 1.775
O -1.731 1.520 0.374
C 0.100 -0.251 -0.146
C 0.044 -1.614 -0.095
S 0.899 -2.342 -1.387
C 1.345 -0.825 -2.015
C 0.860 0.217 -1.269
C 1.144 1.611 -1.656
O 0.763 2.583 -1.054
H -1.946 0.304 2.879
H -2.201 -0.928 1.621
H -0.706 -0.949 2.637
H -0.453 -2.236 0.629
H 1.945 -0.752 -2.908
H 1.755 1.703 -2.572

### CC(=O)Nc1c[nH]c2cc(C(C)C)ccc12

conformer	shape	ΔE (eV)
1	C1-C2-N4-C5 -177°; C2-N4-C5-C6 -3°; C9-C10-C11-C12 117°	0.000
2	C1-C2-N4-C5 -179°; C2-N4-C5-C6 -1°; C9-C10-C11-C12 -98°	0.011
3	C1-C2-N4-C5 180°; C2-N4-C5-C6 0°; C9-C10-C11-C12 -62°	0.020
4	C1-C2-N4-C5 9°; C2-N4-C5-C6 -108°; C9-C10-C11-C12 47°	0.097
5	C1-C2-N4-C5 0°; C2-N4-C5-C6 -1°; C9-C10-C11-C12 -62°	0.188

### Fc1cc(Cc2ccccc2)[nH]n1

conformer	shape	ΔE (eV)
1	C3-C4-C5-C6 -160°; C4-C5-C6-C7 -101°	0.000
2	C3-C4-C5-C6 -148°; C4-C5-C6-C7 60°	0.007
3	C3-C4-C5-C6 -41°; C4-C5-C6-C7 -54°	0.051

### CSc1cc(S)ccn1

conformer	shape	ΔE (eV)
1	C1-S2-C3-C4 -180°; C4-C5-S6-H14 0°	0.000
2	C1-S2-C3-C4 -180°; C4-C5-S6-H14 -178°	0.005

16
CSc1cc(S)ccn1 conformer 1, 0.000 eV
C 0.908 2.863 0.909
S -0.604 2.221 0.185
C -0.198 0.519 0.021
C -1.172 -0.317 -0.537
C -0.883 -1.664 -0.676
S -2.007 -2.827 -1.356
C 0.369 -2.125 -0.254
C 1.254 -1.211 0.282
N 0.995 0.097 0.427
H 1.112 2.376 1.858
H 0.731 3.925 1.061
H 1.746 2.715 0.236
H -2.124 0.092 -0.847
H -2.999 -1.961 -1.585
H 0.641 -3.167 -0.342
H 2.230 -1.535 0.618

16
CSc1cc(S)ccn1 conformer 2, 0.005 eV
C 0.037 -1.381 -2.896
S 1.044 -0.065 -2.204
C 0.361 0.061 -0.590
C 0.911 1.027 0.261
C 0.395 1.150 1.540
S 1.081 2.365 2.605
C -0.652 0.305 1.921
C -1.117 -0.613 0.999
N -0.633 -0.750 -0.243
H 0.166 -2.298 -2.330
H 0.393 -1.515 -3.915
H -1.010 -1.097 -2.899
H 1.722 1.656 -0.082
H 0.318 2.077 3.664
H -1.092 0.360 2.906
H -1.926 -1.282 1.263